Dissociation curves (calculated, isolated molecules, molecules kept rigid in the shapes that they have in contact, zero with the same shapes far apart, ±0.4 kJ/mol)

CC[C@@H](Br)CF and fluoromethane, CF, C···F

distance (Å),energy (kJ/mol)
2.85,-5
3.05,-12
3.25,-14
3.45,-13
3.65,-12
3.95,-9
4.25,-7
4.75,-4
5.25,-3
6.25,-1
7.25,-1
9.25,0

C[SiH2]SC and fluorobenzene, Fc1ccccc1, Si···C

distance (Å),energy (kJ/mol)
3.36,-8
3.56,-15
3.76,-16
3.96,-16
4.16,-14
4.46,-11
4.76,-8
5.26,-5
5.76,-3
6.76,-1
7.76,-1
9.76,0

formaldehyde, C=O and glyoxal, O=CC=O, O···C

distance (Å),energy (kJ/mol)
2.30,-9
2.50,-20
2.70,-23
2.90,-21
3.10,-18
3.40,-14
3.70,-10
4.20,-6
4.70,-4
5.70,-1
6.70,-1
8.70,0

NC(=O)C[P@@H]O and uracil, O=c1cc[nH]c(=O)[nH]1, O···H

distance (Å),energy (kJ/mol)
1.34,-26
1.54,-69
1.74,-78
1.94,-73
2.14,-64
2.44,-49
2.74,-37
3.24,-23
3.74,-15
4.74,-7
5.74,-4
7.74,-2

methanethiol, CS and ethane, CC, S···C

distance (Å),energy (kJ/mol)
3.64,-3
3.84,-6
4.04,-7
4.24,-7
4.44,-6
4.74,-4
5.04,-3
5.54,-2
6.04,-1
7.04,0
8.04,0
10.04,0

FCP and methyl formate, COC=O, P···O

distance (Å),energy (kJ/mol)
3.23,-7
3.43,-15
3.63,-17
3.83,-16
4.03,-14
4.33,-11
4.63,-8
5.13,-5
5.63,-3
6.63,-2
7.63,-1
9.63,0